Computed bond dissociation enthalpies of CC#CC=CC=CC=Cc1ccc(N)cc1 (gas phase, 298.15 K, machine-learned potential, ±0.03 eV)

bond,radicals formed,bond dissociation enthalpy (eV)
C-C,[CH3] (methyl radical) + [C]#CC=CC=CC=Cc1ccc(N)cc1,5.034
C-C,[C]#CC + [CH]=CC=CC=Cc1ccc(N)cc1,6.070
C-C,[CH]=CC#CC + [CH]=CC=Cc1ccc(N)cc1,5.283
C-C,[CH]=CC=CC#CC + [CH]=Cc1ccc(N)cc1,5.187
C-C,[CH]=CC=CC=CC#CC + Nc1cc[c]cc1,5.195
C-N,CC#CC=CC=CC=Cc1cc[c]cc1 + [NH2] (amino radical),4.548
C-H,[CH2]C#CC=CC=CC=Cc1ccc(N)cc1 + [H] (hydrogen atom),3.659
C-H,CC#C[C]=CC=CC=Cc1ccc(N)cc1 + [H] (hydrogen atom),4.415
C-H,CC#CC=[C]C=CC=Cc1ccc(N)cc1 + [H] (hydrogen atom),4.222
C-H,CC#CC=C[C]=CC=Cc1ccc(N)cc1 + [H] (hydrogen atom),4.369
C-H,CC#CC=CC=[C]C=Cc1ccc(N)cc1 + [H] (hydrogen atom),4.314
C-H,CC#CC=CC=C[C]=Cc1ccc(N)cc1 + [H] (hydrogen atom),4.136
C-H,CC#CC=CC=CC=[C]c1ccc(N)cc1 + [H] (hydrogen atom),4.577
C-H,CC#CC=CC=CC=Cc1[c]cc(N)cc1 + [H] (hydrogen atom),4.853
C-H,CC#CC=CC=CC=Cc1c[c]c(N)cc1 + [H] (hydrogen atom),4.912
N-H,CC#CC=CC=CC=Cc1ccc([NH])cc1 + [H] (hydrogen atom),3.789